## Calculated electron affinities of radicals (gas phase, 298.15 K, ±0.02 eV)

radical	anion	electron affinity (eV)
N#C[C](CO)c1ccc(N)cc1	N#C[C-](CO)c1ccc(N)cc1	1.935
N#CC(CO)c1ccc([NH])cc1	N#CC(CO)c1ccc([NH-])cc1	2.199
C=CC([O])c1cccs1	C=CC([O-])c1cccs1	2.485
N#CC(C[O])c1ccc(N)cc1	N#CC(C[O-])c1ccc(N)cc1	2.649
[CH2]S(=O)(=O)c1ccnnc1	[CH2-]S(=O)(=O)c1ccnnc1	2.952